# Computed bond dissociation enthalpy by substituent (isolated molecules, 298.15 K, from a machine-learned potential, ±2 kJ/mol)

substituent: molecule | product | bond dissociation enthalpy (kJ/mol)
mercapto: CCCS(=O)(=O)NCS | CCC[S](=O)=O + [NH]CS | 308.7
nitro: CCCS(=O)(=O)NC[N+](=O)[O-] | CCC[S](=O)=O + [NH]C[N+](=O)[O-] | 309.8
tert-butyl: CCCS(=O)(=O)NCC(C)(C)C | CCC[S](=O)=O + CC(C)(C)C[NH] | 310.5
vinyl: C=CCNS(=O)(=O)CCC | C=CC[NH] + CCC[S](=O)=O | 311.9
benzyl: CCCS(=O)(=O)NCCc1ccccc1 | CCC[S](=O)=O + [NH]CCc1ccccc1 | 320.2

fluoro: CC(=O)OOC(=O)CF | C[C]=O + [O]OC(=O)CF | 357.2
methoxy: COCC(=O)OOC(C)=O | COCC(=O)O[O] + C[C]=O | 359.2
dimethylamino: CC(=O)OOC(=O)CN(C)C | C[C]=O + CN(C)CC(=O)O[O] | 361.0
cyano: CC(=O)OOC(=O)CC#N | C[C]=O + N#CCC(=O)O[O] | 362.8
cyanomethyl: CC(=O)OOC(=O)CCC#N | C[C]=O + N#CCCC(=O)O[O] | 364.9

ethyl: CCc1cc(C(=O)OC)on1 | CCc1[c]c(C(=O)OC)on1 + [H] | 510.0
H: COC(=O)c1ccno1 | COC(=O)c1[c]cno1 + [H] | 512.7
bromo: COC(=O)c1cc(Br)no1 | COC(=O)c1[c]c(Br)no1 + [H] | 517.2
carboxy: COC(=O)c1cc(C(=O)O)no1 | COC(=O)c1[c]c(C(=O)O)no1 + [H] | 518.7
nitro: COC(=O)c1cc([N+](=O)[O-])no1 | COC(=O)c1[c]c([N+](=O)[O-])no1 + [H] | 522.5